# Computed geometry (isolated molecules, Å, at the energy minimum)

42
C11H22N2O4S3
H 3.3797 -2.4436 -1.9323
N 4.5623 0.0785 -2.0298
H 5.0308 -2.3617 -0.2952
H -4.1962 1.3797 4.0931
H -2.7984 -2.4662 -0.6901
O 2.3787 0.8712 0.2063
H -1.8297 -2.1397 0.7299
O -3.7857 2.3769 0.7536
S -1.4201 0.4501 2.0280
C 3.2051 -1.6334 -1.2274
C -3.9681 2.1275 3.3384
C -0.2274 -0.1319 -0.4138
H 2.2630 -1.8301 -0.7191
C 3.1853 -0.3258 -2.0099
C -0.8038 1.0094 0.4251
C 4.3928 -1.4823 -0.2546
H -0.7057 -1.8473 -1.5592
H 4.6860 1.0370 -2.3266
C -2.3080 -1.6688 -0.1310
H -1.7806 -0.4950 -1.8423
H 2.7697 -0.4103 -3.0139
C 5.1469 -0.2227 -0.7157
O 2.3194 2.1321 -1.9434
O -5.5684 0.9219 1.6853
C -1.2592 -1.0525 -1.0567
H -1.5853 1.5666 -0.0929
H 4.9961 0.5875 -0.0004
C -3.3907 -0.6856 0.3212
C -3.1247 0.0021 1.6657
H -3.4296 -0.6438 2.4910
H -2.9473 2.4841 3.4206
S 2.1410 0.9147 -1.2084
S -4.2254 1.4279 1.7387
H 6.2155 -0.3940 -0.8276
H -3.5205 0.0817 -0.4449
H -4.3514 -1.1906 0.4118
N 0.6128 0.3937 -1.4981
H 0.4256 -0.7163 0.2346
H 4.0467 -1.3611 0.7681
H 0.0002 1.7003 0.6725
H -4.6764 2.9505 3.3994
H 0.1446 1.0092 -2.1499
SMILES: CS(=O)(=O)[C@H]1CCC[C@@H](NS(=O)(=O)[C@@H]2CCCN2)CS1

22
C6H13NO2
O -0.9730 -0.9404 2.1191
C -0.6531 0.1699 2.9315
H 0.2326 -0.8373 -1.7842
H 1.7148 1.2192 -3.2334
O 0.6116 1.9347 -0.3811
H -0.0374 1.3099 -3.2709
H 1.2441 -0.1462 1.0093
C 0.9096 -0.3259 -1.0967
C 0.7715 1.1663 -1.3053
H -1.2238 1.0531 2.6307
N -1.5691 -1.6357 -0.0328
H -0.9160 -0.0972 3.9510
H 0.8967 2.7315 -2.7549
H 1.9223 -0.5933 -1.4122
C 0.6577 -0.7665 0.3341
C 0.8480 1.6475 -2.7309
H -1.2705 -2.5723 0.2110
H -2.5475 -1.5653 0.2123
H -1.1990 0.3158 0.5136
C -0.8103 -0.6849 0.7263
H 0.9810 -1.8009 0.4693
H 0.4097 0.4181 2.8942
SMILES: CO[C@H](N)CCC(C)=O

27
C10H12O5
H 2.2493 0.5642 4.1557
O -0.2945 -0.4055 0.3302
H 0.9407 -2.6246 1.4733
C 2.0641 1.1587 3.2655
H 2.1066 -0.0219 -0.5791
H 2.7769 1.9712 3.1868
O 0.2144 -2.3852 -0.7684
H -1.5764 2.8488 -2.5523
H 0.0114 1.8754 -0.9042
C -1.7764 1.8810 -2.1150
H 2.4821 -2.0175 0.8146
H -3.6156 1.5991 -3.1862
H -4.0697 -0.6116 -2.1718
H -2.4704 -1.5693 -0.5201
C -0.8832 1.3446 -1.1947
O 1.4816 -0.8405 2.1998
C -2.9225 1.1780 -2.4722
C 1.4655 -1.7533 1.0989
O 1.5318 -0.6240 -1.0770
C 2.1430 0.3049 2.0402
H 0.2529 -2.2215 -1.7157
C -1.1471 0.1014 -0.6340
C -3.1770 -0.0650 -1.9027
H 1.0553 1.5624 3.3363
C 0.7266 -1.2565 -0.1496
C -2.2897 -0.6091 -0.9797
O 2.7206 0.6157 1.0213
SMILES: CC(=O)OCC(O)(O)Oc1ccccc1

22
C9H10O3
O 3.5582 4.3844 3.1486
C -1.7101 -2.5885 -1.2510
C -0.0498 0.4690 0.3760
H -0.8717 -3.2610 -1.0746
H 0.4352 -1.6283 0.1176
C -1.4222 -1.2062 -0.7706
C 1.0679 0.8235 1.0420
O -2.3299 -1.6787 -3.4023
C -2.0675 -2.6283 -2.7149
H -0.8023 1.2228 0.1680
H -2.3444 -3.8428 -4.1051
C 2.5844 3.9535 2.5682
H 1.7358 4.6172 2.3191
H 1.8266 0.0769 1.2500
C 1.3145 2.1686 1.4973
H 0.5435 2.9067 1.2946
H 3.2315 1.8775 2.3773
H -2.1605 -0.4465 -0.9976
H -2.5656 -3.0161 -0.7193
C -0.3141 -0.8722 -0.0946
C 2.4258 2.5632 2.1480
O -2.0856 -3.8948 -3.1765
SMILES: O=C/C=C/C=C/C=C/CC(=O)O